Bonds broken and formed (computed, isolated molecules, 298.15 K, bond dissociation enthalpies in kJ/mol, ±2 kJ/mol)

CCc1occc1F + ClCl → Cl + CCc1oc(Cl)cc1F; broken H-C in CCc1occc1F 500.2, Cl-Cl in ClCl 242.0; formed H-Cl in Cl 431.1, C-Cl in CCc1oc(Cl)cc1F 421.7; ΔH 742.2 - 852.8 = -110.6 kJ/mol

C=CCNC(=O)OCC + C → CCC + C=CCNC(=O)O; broken C-O in C=CCNC(=O)OCC 374.1, C-H in C 438.0; formed C-C in CCC 372.4, O-H in C=CCNC(=O)O 460.7; ΔH 812.1 - 833.1 = -21.0 kJ/mol